Conformers, calculated (isolated molecules, atoms numbered as in the SMILES, hydrogens last, ±0.1 kcal/mol):

**NCCc1c(C(N)=O)cc(Br)nc1N**

{"conformer": "1", "shape": "H15-N1-C2-C3 -83°; N1-C2-C3-C4 58°; C2-C3-C4-C5 96°; C4-C5-C6-N7 137°; C5-C6-N7-H21 -177°; hydrogen bond N14-H···N1 2.13 Å", "delta_e_kcal_per_mol": 0.00}
{"conformer": "2", "shape": "H15-N1-C2-C3 78°; N1-C2-C3-C4 -54°; C2-C3-C4-C5 106°; C4-C5-C6-N7 -50°; C5-C6-N7-H21 0°; hydrogen bond N7-H···N1 1.99 Å", "delta_e_kcal_per_mol": 0.20}
{"conformer": "3", "shape": "H15-N1-C2-C3 -161°; N1-C2-C3-C4 81°; C2-C3-C4-C5 97°; C4-C5-C6-N7 -133°; C5-C6-N7-H21 5°; hydrogen bond N14-H···N1 2.03 Å", "delta_e_kcal_per_mol": 2.31}
{"conformer": "4", "shape": "H15-N1-C2-C3 -177°; N1-C2-C3-C4 176°; C2-C3-C4-C5 96°; C4-C5-C6-N7 140°; C5-C6-N7-H21 -177°", "delta_e_kcal_per_mol": 2.78}
{"conformer": "5", "shape": "H15-N1-C2-C3 156°; N1-C2-C3-C4 -80°; C2-C3-C4-C5 107°; C4-C5-C6-N7 -49°; C5-C6-N7-H21 -1°; hydrogen bond N7-H···N1 1.99 Å", "delta_e_kcal_per_mol": 2.81}

**CC(=O)OB(O)[C@@H]1CC[C@]1(Br)CC(C)(C)CCO**

{"conformer": "1", "shape": "C1-C2-O4-B5 169°; C2-O4-B5-O6 8°; O4-B5-O6-H22 0°; O4-B5-C7-C8 -175°; C9-C10-C12-C13 71°; hydrogen bond O6-H···O3 1.87 Å", "delta_e_kcal_per_mol": 0.00}
{"conformer": "2", "shape": "C1-C2-O4-B5 -179°; C2-O4-B5-O6 -2°; O4-B5-O6-H22 0°; O4-B5-C7-C8 62°; C9-C10-C12-C13 -173°; hydrogen bond O6-H···O3 1.87 Å", "delta_e_kcal_per_mol": 0.23}
{"conformer": "3", "shape": "C1-C2-O4-B5 179°; C2-O4-B5-O6 0°; O4-B5-O6-H22 0°; O4-B5-C7-C8 -116°; C9-C10-C12-C13 -175°; hydrogen bond O6-H···O3 1.84 Å", "delta_e_kcal_per_mol": 0.39}
{"conformer": "4", "shape": "C1-C2-O4-B5 -173°; C2-O4-B5-O6 -5°; O4-B5-O6-H22 1°; O4-B5-C7-C8 22°; C9-C10-C12-C13 75°; hydrogen bond O6-H···O3 1.88 Å", "delta_e_kcal_per_mol": 0.60}
{"conformer": "5", "shape": "C1-C2-O4-B5 -179°; C2-O4-B5-O6 2°; O4-B5-O6-H22 -2°; O4-B5-C7-C8 -120°; C9-C10-C12-C13 -175°; hydrogen bond O6-H···O3 1.87 Å", "delta_e_kcal_per_mol": 1.18}

**CC(=O)Nc1ncc2oc(C(=O)OC3CCCC3)nc2n1**

{"conformer": "1", "shape": "C1-C2-N4-C5 1°; C2-N4-C5-N6 -180°; O9-C10-C11-O12 -3°; C10-C11-O13-C14 -180°; C11-O13-C14-C15 -165°", "delta_e_kcal_per_mol": 0.00}
{"conformer": "2", "shape": "C1-C2-N4-C5 0°; C2-N4-C5-N6 -1°; O9-C10-C11-O12 -2°; C10-C11-O13-C14 -180°; C11-O13-C14-C15 168°", "delta_e_kcal_per_mol": 0.65}
{"conformer": "3", "shape": "C1-C2-N4-C5 0°; C2-N4-C5-N6 0°; O9-C10-C11-O12 0°; C10-C11-O13-C14 180°; C11-O13-C14-C15 -83°", "delta_e_kcal_per_mol": 0.73}
{"conformer": "4", "shape": "C1-C2-N4-C5 0°; C2-N4-C5-N6 178°; O9-C10-C11-O12 -5°; C10-C11-O13-C14 -180°; C11-O13-C14-C15 78°", "delta_e_kcal_per_mol": 1.00}
{"conformer": "5", "shape": "C1-C2-N4-C5 0°; C2-N4-C5-N6 0°; O9-C10-C11-O12 2°; C10-C11-O13-C14 -179°; C11-O13-C14-C15 79°", "delta_e_kcal_per_mol": 1.72}

**CC(C)(C)c1nc(N)c[nH]1**

{"conformer": "1", "shape": "C1-C2-C5-N6 -180°; N6-C7-N8-H20 -146°", "delta_e_kcal_per_mol": 0.00}
{"conformer": "2", "shape": "C1-C2-C5-N6 -1°; N6-C7-N8-H20 144°", "delta_e_kcal_per_mol": 0.69}